## Bond dissociation enthalpies, computed (isolated molecules, 298.15 K, ±0.6 kcal/mol)

### C=CC(SC=Cc1ccncc1)c1ccco1

| bond | radicals formed | bond dissociation enthalpy (kcal/mol) |
| --- | --- | --- |
| C-S | C=C[CH]c1ccco1 + [S]C=Cc1ccncc1 | 40.7 |
| C-H | C=C[C](SC=Cc1ccncc1)c1ccco1 + [H] | 74.6 |
| C-C | [CH]=C + [CH](SC=Cc1ccncc1)c1ccco1 | 82.4 |
| C-S | C=CC([S])c1ccco1 + [CH]=Cc1ccncc1 | 87.8 |
| C-C | C=C[CH]SC=Cc1ccncc1 + [c]1ccco1 | 92.9 |
| C-H | C=CC(S[C]=Cc1ccncc1)c1ccco1 + [H] | 103.2 |
| C-H | C=CC(SC=[C]c1ccncc1)c1ccco1 + [H] | 105.3 |
| C-H | C=[C]C(SC=Cc1ccncc1)c1ccco1 + [H] | 107.1 |
| C-H | C=CC(SC=Cc1c[c]ncc1)c1ccco1 + [H] | 107.3 |
| C-H | C=CC(SC=Cc1[c]cncc1)c1ccco1 + [H] | 111.1 |
| C-H | [CH]=CC(SC=Cc1ccncc1)c1ccco1 + [H] | 111.6 |
| C-C | [CH]=CSC(C=C)c1ccco1 + [c]1ccncc1 | 116.9 |
| C-H | C=CC(SC=Cc1ccncc1)c1cc[c]o1 + [H] | 120.0 |
| C-H | C=CC(SC=Cc1ccncc1)c1c[c]co1 + [H] | 120.1 |
| C-H | C=CC(SC=Cc1ccncc1)c1[c]cco1 + [H] | 120.2 |

### O=C(OCS)c1cccc(C2CC2)c1

| bond | radicals formed | bond dissociation enthalpy (kcal/mol) |
| --- | --- | --- |
| C-S | [CH2]OC(=O)c1cccc(C2CC2)c1 + [SH] | 74.3 |
| C-O | [O]C(=O)c1cccc(C2CC2)c1 + [CH2]S | 83.0 |
| S-H | O=C(OC[S])c1cccc(C2CC2)c1 + [H] | 87.8 |
| C-H | O=C(O[CH]S)c1cccc(C2CC2)c1 + [H] | 97.2 |
| C-H | O=C(OCS)c1cccc([C]2CC2)c1 + [H] | 98.2 |
| C-O | O=[C]c1cccc(C2CC2)c1 + [O]CS | 99.7 |
| C-H | O=C(OCS)c1cccc(C2[CH]C2)c1 + [H] | 108.3 |
| C-C | O=[C]OCS + [c]1cccc(C2CC2)c1 | 108.8 |
| C-H | O=C(OCS)c1cc[c]c(C2CC2)c1 + [H] | 112.4 |
| C-H | O=C(OCS)c1c[c]cc(C2CC2)c1 + [H] | 112.9 |
| C-C | O=C(OCS)c1c[c]ccc1 + [CH]1CC1 | 113.3 |
| C-H | O=C(OCS)c1[c]c(C2CC2)ccc1 + [H] | 114.2 |
| C-H | O=C(OCS)c1[c]ccc(C2CC2)c1 + [H] | 114.2 |

### NCc1ccccc1N=CN1CCCCCCC1CO

| bond | radicals formed | bond dissociation enthalpy (kcal/mol) |
| --- | --- | --- |
| C-N | [NH2] + [CH2]c1ccccc1N=CN1CCCCCCC1CO | 74.9 |
| C-C | NCc1ccccc1N=CN1[CH]CCCCCC1 + [CH2]O | 77.4 |
| C-H | N[CH]c1ccccc1N=CN1CCCCCCC1CO + [H] | 81.8 |
| C-H | NCc1ccccc1N=CN1CCCCCC[C]1CO + [H] | 90.7 |
| C-O | [CH2]C1CCCCCCN1C=Nc1ccccc1CN + [OH] | 94.7 |
| C-H | NCc1ccccc1N=CN1CCCCCCC1[CH]O + [H] | 95.0 |
| C-N | [CH]=Nc1ccccc1CN + OCC1CCCCCC[N]1 | 95.4 |
| C-H | NCc1ccccc1N=CN1[CH]CCCCCC1CO + [H] | 95.7 |
| C-H | NCc1ccccc1N=CN1CCC[CH]CCC1CO + [H] | 95.8 |
| C-H | NCc1ccccc1N=CN1CCCC[CH]CC1CO + [H] | 96.2 |
| C-H | NCc1ccccc1N=CN1CCCCC[CH]C1CO + [H] | 96.7 |
| C-H | NCc1ccccc1N=CN1CC[CH]CCCC1CO + [H] | 97.0 |
| C-H | NCc1ccccc1N=[C]N1CCCCCCC1CO + [H] | 97.1 |
| C-H | NCc1ccccc1N=CN1C[CH]CCCCC1CO + [H] | 97.2 |
| C-C | [CH2]N + OCC1CCCCCCN1C=Nc1[c]cccc1 | 98.4 |
| N-H | [NH]Cc1ccccc1N=CN1CCCCCCC1CO + [H] | 99.0 |
| C-N | NCc1[c]cccc1 + [N]=CN1CCCCCCC1CO | 100.0 |
| O-H | NCc1ccccc1N=CN1CCCCCCC1C[O] + [H] | 105.6 |
| C-H | NCc1[c]cccc1N=CN1CCCCCCC1CO + [H] | 111.7 |
| C-H | NCc1ccc[c]c1N=CN1CCCCCCC1CO + [H] | 112.2 |
| C-H | NCc1cc[c]cc1N=CN1CCCCCCC1CO + [H] | 112.4 |
| C-H | NCc1c[c]ccc1N=CN1CCCCCCC1CO + [H] | 113.0 |

### N#Cc1cnncc1Oc1cnoc1C(=O)Nc1ncno1

| bond | radicals formed | bond dissociation enthalpy (kcal/mol) |
| --- | --- | --- |
| C-O | N#Cc1[c]cnnc1 + [O]c1cnoc1C(=O)Nc1ncno1 | 75.8 |
| C-N | N#Cc1cnncc1Oc1cnoc1[C]=O + [NH]c1ncno1 | 87.7 |
| C-O | N#Cc1cnncc1[O] + O=C(Nc1ncno1)c1[c]cno1 | 90.1 |
| N-H | N#Cc1cnncc1Oc1cnoc1C(=O)[N]c1ncno1 + [H] | 103.0 |
| C-H | N#Cc1cnn[c]c1Oc1cnoc1C(=O)Nc1ncno1 + [H] | 108.2 |
| C-C | N#Cc1cnncc1Oc1[c]onc1 + O=[C]Nc1ncno1 | 108.3 |
| C-H | N#Cc1[c]nncc1Oc1cnoc1C(=O)Nc1ncno1 + [H] | 110.2 |
| C-H | N#Cc1cnncc1Oc1cnoc1C(=O)Nc1n[c]no1 + [H] | 119.0 |
| C-N | N#Cc1cnncc1Oc1cnoc1C([NH])=O + [c]1ncno1 | 119.1 |
| C-H | N#Cc1cnncc1Oc1[c]noc1C(=O)Nc1ncno1 + [H] | 119.4 |
| C-C | [C]#N + O=C(Nc1ncno1)c1oncc1Oc1[c]cnnc1 | 128.9 |

### NNC1CNC(N)N1

| bond | radicals formed | bond dissociation enthalpy (kcal/mol) |
| --- | --- | --- |
| C-N | [NH]N + NC1N[CH]CN1 | 66.5 |
| N-N | [NH2] + [NH]C1CNC(N)N1 | 67.5 |
| N-H | N[N]C1CNC(N)N1 + [H] | 80.1 |
| N-H | [NH]NC1CNC(N)N1 + [H] | 84.1 |
| C-N | NNC1CN[CH]N1 + [NH2] | 86.5 |
| C-H | NNC1CN[C](N)N1 + [H] | 92.4 |
| C-H | NNC1[CH]NC(N)N1 + [H] | 92.4 |
| C-H | NN[C]1CNC(N)N1 + [H] | 94.7 |
| N-H | NNC1C[N]C(N)N1 + [H] | 95.5 |
| N-H | NNC1CNC(N)[N]1 + [H] | 97.3 |
| N-H | [NH]C1NCC(NN)N1 + [H] | 105.1 |

### C1COC2SCNCC2C1

| bond | radicals formed | bond dissociation enthalpy (kcal/mol) |
| --- | --- | --- |
| C-H | C1CO[C]2SCNCC2C1 + [H] | 90.8 |
| C-H | [CH]1NCC2CCCOC2S1 + [H] | 91.7 |
| C-H | [CH]1NCSC2OCCCC12 + [H] | 94.8 |
| N-H | C1COC2SC[N]CC2C1 + [H] | 95.1 |
| C-H | [CH]1CCC2CNCSC2O1 + [H] | 96.6 |
| C-H | [CH]1CCOC2SCNCC12 + [H] | 99.2 |
| C-H | C1COC2SCNC[C]2C1 + [H] | 99.5 |
| C-H | [CH]1COC2SCNCC2C1 + [H] | 100.4 |